Computed tautomers (isolated molecules, 298.15 K, ±3 kJ/mol)

tautomer A: tautomer B, ΔH (A to B) (kJ/mol), ΔG (A to B) (kJ/mol)
CC(=O)NCNc1cccc(C(C)=O)c1: C=C(O)NCNc1cccc(C(C)=O)c1, 103.8, 107.0
CC(=O)NCNc1cccc(C(C)=O)c1: CC(=O)c1cccc(NCN=C(C)O)c1, 55.2, 59.2
CC(=O)NCNc1cccc(C(C)=O)c1: C=C(O)c1cccc(NCNC(C)=O)c1, 53.5, 55.3
CC(=O)NCNc1cccc(C(C)=O)c1: C=C(O)c1cccc(NCN=C(C)O)c1, 109.2, 114.6
CC(=O)c1cc2cccc(C(=O)O)c2[nH]1: CC(=O)C1=CC2=CC=CC(C(=O)O)C2=N1, 176.7, 176.5
CC(=O)c1cc2cccc(C(=O)O)c2[nH]1: C=C(O)C1=CC2=CC=CC(C(=O)O)C2=N1, 215.5, 217.5